**Geometry and vibrations (calculated, gas phase, Å, at the energy minimum)**

N#CNS(=O)(=O)C1CC1, C4H6N2O2S

Harmonic vibrations (cm^-1): 52, 77, 134, 200, 227, 259, 325, 368, 413, 449, 497, 542, 610, 716, 790, 836, 845, 926, 934, 1077, 1090, 1108, 1110, 1117, 1200, 1208, 1220, 1347, 1365, 1440, 1468, 1506, 2301, 3162, 3165, 3210, 3255, 3266, 3596
Zero-point energy: 283.6 kJ/mol
Entropy at 298.15 K (vibrations below 60 cm^-1 counted as 60): 394.9 J/(mol K)
Rotational constants (GHz): 2.021, 1.388, 1.007

15
N#CNS(=O)(=O)C1CC1
N 1.636 1.458 2.481
H 0.478 0.087 -1.749
H 2.616 -0.991 0.810
C -1.675 0.036 -1.102
O 0.927 -2.325 -0.395
N 1.795 -0.405 0.821
H -2.003 0.182 -2.119
S 0.407 -1.172 0.257
C -0.182 -0.025 -0.903
H -1.116 1.228 0.668
H -2.275 -0.626 -0.498
O -0.534 -1.261 1.319
C 1.719 0.577 1.733
H -0.817 2.083 -0.922
C -0.976 1.153 -0.399

N#CNS(=O)(=O)c1cnn(/C=C(\CNN)C2CCCCC2)c1, C13H20N6O2S

Harmonic vibrations (cm^-1): 15, 30, 44, 48, 60, 67, 94, 104, 109, 124, 146, 175, 191, 198, 230, 239, 258, 285, 320, 339, 348, 363, 385, 404, 419, 433, 447, 453, 468, 492, 498, 518, 573, 588, 629, 650, 671, 688, 784, 788, 798, 809, 837, 841, 854, 859, 870, 885, 907, 926, 939, 972, 995, 1005, 1007, 1018, 1053, 1062, 1074, 1091, 1106, 1119, 1147, 1168, 1181, 1192, 1208, 1214, 1221, 1252, 1265, 1282, 1292, 1302, 1321, 1331, 1334, 1359, 1368, 1371, 1378, 1383, 1387, 1389, 1410, 1418, 1429, 1461, 1484, 1490, 1492, 1496, 1499, 1504, 1510, 1527, 1561, 1674, 1712, 2293, 3005, 3009, 3016, 3017, 3020, 3023, 3036, 3060, 3068, 3076, 3076, 3081, 3091, 3207, 3265, 3291, 3459, 3501, 3578, 3580
Zero-point energy: 906.0 kJ/mol
Entropy at 298.15 K (vibrations below 60 cm^-1 counted as 60): 641.9 J/(mol K)
Rotational constants (GHz): 0.610, 0.122, 0.117

42
N#CNS(=O)(=O)c1cnn(/C=C(\CNN)C2CCCCC2)c1
H 2.231 0.962 -1.699
H -0.891 -0.796 -2.910
N 0.980 -2.879 3.450
S -2.488 -2.129 4.202
C -2.447 0.569 3.370
H -2.799 1.055 4.263
H 1.768 1.472 -5.413
C -1.295 0.795 0.105
C -0.214 0.324 -0.526
H 0.282 -1.696 0.055
C 1.404 1.624 -1.970
H 1.394 2.425 -1.230
C 0.314 0.279 -4.352
N -0.966 -2.341 4.924
N -1.756 0.351 1.369
C 1.641 2.174 -3.373
H 0.860 2.902 -3.612
C 0.732 -0.700 0.065
H 2.456 0.378 -4.226
O -3.299 -1.736 5.299
H -0.719 1.552 -2.169
H 1.619 -0.762 -0.574
H 0.844 -1.002 -2.711
C 0.082 0.851 -1.906
O -2.699 -3.309 3.445
H 1.462 -1.205 1.897
H -1.901 1.588 -0.307
H -1.602 -1.763 1.224
C -2.286 -0.813 3.128
C 0.066 -0.271 -2.951
C -1.839 -0.904 1.824
H -0.513 0.942 -4.626
H 2.958 0.375 1.456
H 2.592 2.708 -3.406
N 2.000 0.708 1.460
H 1.853 1.218 2.319
N 1.080 -0.385 1.441
H -0.799 -1.734 5.715
N -2.133 1.269 2.295
H 0.320 -0.536 -5.077
C 1.622 1.060 -4.414
C 0.088 -2.620 4.145

N#CNc1c(S(=O)(=O)[C@@](N)(OCC/C=N/O)C(N)=O)nsc1Cl, C9H11ClN6O5S2

Harmonic vibrations (cm^-1): 5, 24, 41, 44, 54, 67, 72, 81, 98, 107, 122, 152, 158, 168, 187, 226, 234, 247, 267, 282, 294, 305, 316, 325, 343, 360, 386, 397, 407, 417, 444, 459, 485, 489, 505, 530, 545, 558, 571, 586, 596, 613, 620, 640, 695, 728, 733, 760, 842, 854, 894, 910, 934, 947, 967, 1026, 1031, 1077, 1096, 1099, 1137, 1145, 1150, 1195, 1251, 1263, 1277, 1285, 1289, 1349, 1372, 1395, 1398, 1413, 1424, 1442, 1480, 1518, 1533, 1585, 1594, 1665, 1704, 1773, 2296, 3036, 3064, 3091, 3122, 3148, 3478, 3518, 3547, 3680, 3681, 3844
Zero-point energy: 607.5 kJ/mol
Entropy at 298.15 K (vibrations below 60 cm^-1 counted as 60): 686.0 J/(mol K)
Rotational constants (GHz): 0.297, 0.193, 0.174

34
N#CNc1c(S(=O)(=O)[C@@](N)(OCC/C=N/O)C(N)=O)nsc1Cl
O 3.383 -1.832 -0.628
H -0.032 -0.130 -2.435
H 2.276 0.065 0.182
H 3.821 -2.454 -1.212
H -0.434 1.809 2.485
N 0.481 1.379 2.580
C 1.550 1.111 -1.668
H -1.319 -2.289 -0.173
H -3.089 1.268 -1.810
N -2.746 1.331 -0.864
H 1.659 2.059 -1.142
O -0.483 0.589 -0.546
Cl 2.993 -0.502 3.313
O -2.816 -0.719 -2.478
H -0.442 1.599 -2.357
S 1.030 -2.461 2.192
H 1.999 1.207 -2.657
C 0.080 0.786 -1.850
O -3.217 -0.948 1.421
C 2.260 0.041 -0.903
N -0.470 -2.039 1.689
S -2.156 -0.014 1.264
N -1.685 -2.105 -1.095
N 2.396 2.685 1.630
C 1.483 -0.880 2.643
N 2.825 -0.910 -1.532
H -2.474 2.244 -0.543
C -0.631 -0.738 1.825
C -1.864 0.297 -0.535
H -1.934 -2.887 -1.675
C 1.503 2.084 2.065
C -2.202 -0.918 -1.447
O -2.204 1.280 1.894
C 0.458 -0.006 2.367

N#CNc1cc(OC(=O)c2ccccc2)ccc1B(O)O, C14H11BN2O4

Harmonic vibrations (cm^-1): 16, 26, 39, 48, 58, 67, 108, 117, 153, 168, 204, 219, 258, 296, 318, 362, 366, 391, 410, 438, 442, 458, 466, 470, 518, 525, 533, 557, 614, 624, 638, 655, 678, 696, 715, 730, 753, 788, 812, 821, 862, 867, 904, 953, 959, 986, 991, 1002, 1012, 1015, 1018, 1046, 1080, 1094, 1110, 1125, 1166, 1176, 1195, 1205, 1270, 1290, 1299, 1320, 1336, 1350, 1363, 1407, 1468, 1486, 1490, 1530, 1558, 1633, 1634, 1652, 1664, 1797, 2292, 3186, 3197, 3201, 3202, 3206, 3215, 3223, 3233, 3575, 3877, 3886
Zero-point energy: 617.1 kJ/mol
Entropy at 298.15 K (vibrations below 60 cm^-1 counted as 60): 586.2 J/(mol K)
Rotational constants (GHz): 0.676, 0.134, 0.116

32
N#CNc1cc(OC(=O)c2ccccc2)ccc1B(O)O
C -3.576 4.294 -0.077
H 2.377 -1.259 2.721
H -3.211 2.839 1.472
H 1.977 -4.258 -0.863
C -1.243 1.419 0.475
C 0.821 -3.497 -2.340
H -4.380 4.786 0.451
H -0.702 2.532 -1.972
H 1.023 0.701 2.055
C -2.929 3.210 0.497
H 3.567 -5.387 1.045
B 2.865 -3.573 1.470
C 0.559 -1.274 -0.669
H -1.858 4.466 -2.996
C 1.866 -1.260 1.769
N 0.288 -3.497 -3.372
O -1.549 0.979 1.549
C 1.326 -2.372 -0.284
C -1.892 2.577 -0.187
C -3.189 4.747 -1.336
C -1.503 3.029 -1.448
C -2.155 4.115 -2.019
O 3.436 -3.453 2.702
H 3.963 -4.196 2.994
O 3.026 -4.689 0.677
C 1.114 -0.156 1.407
N 1.420 -3.469 -1.152
O -0.249 0.898 -0.300
C 0.464 -0.189 0.181
H -3.695 5.589 -1.785
H 0.042 -1.259 -1.618
C 1.997 -2.393 0.951